## Reaction thermochemistry (computed, isolated molecules, 298.15 K, ±0.6 kcal/mol)

reaction: reaction enthalpy (kcal/mol), Gibbs energy of reaction (kcal/mol)
Oc1nccnn1 + ClCl ⇌ Oc1ncc(Cl)nn1 + Cl: -27.4, -26.9
Oc1nnc[nH]1 + O[N+](=O)[O-] ⇌ O=[N+]([O-])c1nnc(O)[nH]1 + O: -23.0, -21.6